Isomers (calculated, gas phase, 298.15 K, ±0.6 kcal/mol)

C4H2BrF3O2:

isomer: relative enthalpy (kcal/mol)
- O=C=C(CBr)OC(F)(F)F: 23.9
- O=C=C(Br)COC(F)(F)F: 20.3
- O=C(Br)CC(=O)C(F)(F)F: 0.0

C10H22N4Si:

- CC(C)n1ncc([Si](C)(C)CN(C)C)n1: 24.5
- CC[Si](C)(C)C[C@](C)(CN)c1nnc[nH]1: 0.0